Bonds broken and formed, calculated (gas phase, 298.15 K, bond dissociation enthalpies in kcal/mol, ±0.5 kcal/mol):

CCn1ccc(S)n1 + ClCl (chlorine) → Cl (hydrogen chloride) + CCn1cc(Cl)c(S)n1
Broken: H-C in CCn1ccc(S)n1 121.2, Cl-Cl in ClCl (chlorine) 57.8
Formed: H-Cl in Cl (hydrogen chloride) 103.0, C-Cl in CCn1cc(Cl)c(S)n1 102.1
ΔH = 179.0 - 205.1 = -26.1 kcal/mol